Computed enthalpies of isomers (isolated molecules, 298.15 K):

C4H2BrFO (±1.4 kJ/mol)

| isomer | relative enthalpy (kJ/mol) |
| --- | --- |
| Fc1cocc1Br | 16 |
| Fc1occc1Br | 2 |
| Fc1ccc(Br)o1 | 0 |

C9H17NO (±2 kJ/mol)

| isomer | relative enthalpy (kJ/mol) |
| --- | --- |
| CC(C)(C)N1CCCCC1=O | 22 |
| CC(C)[C@@H]1CCN(C)C(=O)C1 | 14 |
| CN1C[C@@H](C(C)(C)C)CC1=O | 4 |
| CC[C@@H]1CC(=O)N(C(C)C)C1 | 0 |
| CCN1C[C@@H](C(C)C)CC1=O | 2 |
| CC(C)N1CC[C@@H](C)CC1=O | 3 |

C8H15NSSi (±2 kJ/mol)

| isomer | relative enthalpy (kJ/mol) |
| --- | --- |
| C[Si](C)(C)c1ccc(CN)s1 | 39 |
| C[Si](C)(C)NCc1ccsc1 | 0 |

C5H6Si (±1.2 kJ/mol)

| isomer | relative enthalpy (kJ/mol) |
| --- | --- |
| C#CC#CC[SiH3] | 31 |
| C#CCC#C[SiH3] | 34 |
| C#CC[SiH2]C#C | 0 |

C4H7NO2 (±0.7 kJ/mol)

| isomer | relative enthalpy (kJ/mol) |
| --- | --- |
| C/C=N/OC(C)=O | 0 |
| C/C=N\OC(C)=O | 2 |

C10H12N2 (±2 kJ/mol)

| isomer | relative enthalpy (kJ/mol) |
| --- | --- |
| NC/N=C/C=C/c1ccccc1 | 120 |
| CC#Cc1cc(C2CCC2)n[nH]1 | 292 |
| C#Cc1ccc(C(C)(C)C)nn1 | 285 |
| N#Cc1ccc(CCCN)cc1 | 49 |
| C=C(C)C(=N)Cc1ccncc1 | 113 |
| CN(C)c1ccc2c[nH]cc2c1 | 100 |
| Cc1cccc2cc(CN)[nH]c12 | 0 |
| CC(C)c1ccc2[nH]ncc2c1 | 49 |